Computed conformers of FC/C=C/OCC(F)F (gas phase, atoms numbered as in the SMILES, hydrogens last, ±0.1 kcal/mol)

conformer: shape | relative energy (kcal/mol)
- 1: F1-C2-C3-C4 -112°; C3-C4-O5-C6 0°; C4-O5-C6-C7 178°; O5-C6-C7-F8 173° | 0.00
- 2: F1-C2-C3-C4 -4°; C3-C4-O5-C6 0°; C4-O5-C6-C7 179°; O5-C6-C7-F8 172° | 1.47
- 3: F1-C2-C3-C4 -112°; C3-C4-O5-C6 175°; C4-O5-C6-C7 -87°; O5-C6-C7-F8 69° | 1.64
- 4: F1-C2-C3-C4 -112°; C3-C4-O5-C6 -8°; C4-O5-C6-C7 96°; O5-C6-C7-F8 171° | 1.65
- 5: F1-C2-C3-C4 -113°; C3-C4-O5-C6 -174°; C4-O5-C6-C7 84°; O5-C6-C7-F8 174° | 1.78